**Bond dissociation enthalpies, computed (gas phase, 298.15 K, machine-learned potential, ±2 kJ/mol)**

O=C(O)N1CCC(CO)CC1:

bond: radicals formed | bond dissociation enthalpy (kJ/mol)
C-O: O=[C]N1CCC(CO)CC1 + hydroxyl radical, [OH] | 450
C-N: O=[C]O + OCC1CC[N]CC1 | 409
C-C: O=C(O)N1CC[CH]CC1 + [CH2]O | 360
C-O: [CH2]C1CCN(C(=O)O)CC1 + hydroxyl radical, [OH] | 396
O-H: [O]C(=O)N1CCC(CO)CC1 + hydrogen atom, [H] | 450
C-H: O=C(O)N1[CH]CC(CO)CC1 + hydrogen atom, [H] | 394
C-H: O=C(O)N1C[CH]C(CO)CC1 + hydrogen atom, [H] | 421
C-H: O=C(O)N1CC[C](CO)CC1 + hydrogen atom, [H] | 410
C-H: O=C(O)N1CCC([CH]O)CC1 + hydrogen atom, [H] | 399
O-H: [O]CC1CCN(C(=O)O)CC1 + hydrogen atom, [H] | 439

O=C(O)N1CCC(Cc2ccccc2)CC1:

C-O: O=[C]N1CCC(Cc2ccccc2)CC1 + hydroxyl radical, [OH] | 450
C-N: O=[C]O + c1ccc(CC2CC[N]CC2)cc1 | 409
C-C: O=C(O)N1CC[CH]CC1 + benzyl radical, [CH2]c1ccccc1 | 325
C-C: [CH2]C1CCN(C(=O)O)CC1 + phenyl radical, [c]1ccccc1 | 434
O-H: [O]C(=O)N1CCC(Cc2ccccc2)CC1 + hydrogen atom, [H] | 450
C-H: O=C(O)N1[CH]CC(Cc2ccccc2)CC1 + hydrogen atom, [H] | 394
C-H: O=C(O)N1C[CH]C(Cc2ccccc2)CC1 + hydrogen atom, [H] | 422
C-H: O=C(O)N1CC[C](Cc2ccccc2)CC1 + hydrogen atom, [H] | 410
C-H: O=C(O)N1CCC([CH]c2ccccc2)CC1 + hydrogen atom, [H] | 371
C-H: O=C(O)N1CCC(Cc2[c]cccc2)CC1 + hydrogen atom, [H] | 470
C-H: O=C(O)N1CCC(Cc2c[c]ccc2)CC1 + hydrogen atom, [H] | 471
C-H: O=C(O)N1CCC(Cc2cc[c]cc2)CC1 + hydrogen atom, [H] | 473